Electron affinities of radicals, calculated (isolated molecules, 298.15 K, ±0.5 kcal/mol)

radical: anion | electron affinity (kcal/mol)
CC(C)CC(C)[CH]C(=O)O: CC(C)CC(C)[CH-]C(=O)O | 41.3
CC(C)CC(C)CC([O])=O: CC(C)CC(C)CC(=O)[O-] | 79.5